Calculated positions (Å) and forces (eV/Å, ±0.009), one bond to hydrogen stretched or pressed. Atoms in the order of the SMILES, hydrogens last

| molecule | bond | relaxed length (Å) | length (Å) | force on H, away from its neighbour (eV/Å) | energy above the relaxed shape (eV) |
| --- | --- | --- | --- | --- | --- |
| C=C/C=C\C=C\N | C4–H12 | 1.084 | 1.192 | -2.705 | 0.161 |
| FCSCc1ccc(Cl)cc1 | C2–H13 | 1.088 | 1.414 | -4.498 | 0.995 |
| C=C[C@H](C=O)S/C=C\c1ccncc1 | C14–H25 | 1.081 | 0.994 | 3.931 | 0.157 |

**C=C/C=C\C=C\N**

| atom | x (Å) | y (Å) | z (Å) | Fx (eV/Å) | Fy (eV/Å) | Fz (eV/Å) |
| --- | --- | --- | --- | --- | --- | --- |
| C1 | 3.352 | 0.364 | 0.403 | -0.020 | -0.016 | 0.002 |
| C2 | 2.018 | 0.323 | 0.271 | 0.010 | 0.031 | 0.001 |
| C3 | 1.262 | -0.911 | 0.185 | -0.041 | -0.132 | -0.007 |
| C4 | -0.076 | -1.009 | 0.028 | -0.953 | -2.244 | -0.109 |
| C5 | -1.018 | 0.079 | -0.093 | -0.080 | -0.161 | 0.003 |
| C6 | -2.336 | -0.144 | -0.247 | 0.008 | 0.030 | 0.002 |
| N7 | -3.322 | 0.829 | -0.286 | -0.015 | -0.025 | -0.010 |
| H8 | 3.936 | -0.546 | 0.449 | -0.002 | -0.007 | 0.002 |
| H9 | 3.884 | 1.301 | 0.466 | -0.006 | 0.010 | -0.002 |
| H10 | 1.473 | 1.257 | 0.229 | -0.001 | 0.003 | -0.004 |
| H11 | 1.836 | -1.826 | 0.252 | 0.007 | -0.003 | -0.002 |
| H12 | -0.545 | -2.104 | -0.024 | 1.054 | 2.488 | 0.118 |
| H13 | -0.660 | 1.101 | -0.049 | 0.024 | 0.002 | -0.002 |
| H14 | -2.709 | -1.160 | -0.287 | 0.006 | -0.004 | 0.000 |
| H15 | -3.000 | 1.760 | -0.484 | 0.006 | 0.021 | -0.001 |
| H16 | -4.141 | 0.588 | -0.816 | 0.004 | 0.008 | 0.008 |

**FCSCc1ccc(Cl)cc1**

| atom | x (Å) | y (Å) | z (Å) | Fx (eV/Å) | Fy (eV/Å) | Fz (eV/Å) |
| --- | --- | --- | --- | --- | --- | --- |
| F1 | -0.165 | 3.051 | 1.383 | -0.250 | -0.028 | -0.372 |
| C2 | -0.866 | 2.584 | 0.281 | -1.482 | 3.060 | -1.509 |
| S3 | -2.205 | 1.510 | 0.745 | -0.053 | 0.246 | -0.091 |
| C4 | -1.243 | 0.125 | 1.431 | 0.069 | 0.014 | -0.002 |
| C5 | -0.288 | -0.485 | 0.452 | -0.016 | -0.026 | -0.006 |
| C6 | -0.748 | -1.319 | -0.568 | 0.031 | 0.008 | -0.004 |
| C7 | 0.131 | -1.875 | -1.486 | 0.002 | 0.013 | 0.015 |
| C8 | 1.488 | -1.584 | -1.385 | -0.022 | -0.011 | -0.021 |
| Cl9 | 2.588 | -2.272 | -2.531 | 0.002 | 0.006 | 0.010 |
| C10 | 1.970 | -0.753 | -0.386 | 0.043 | -0.010 | -0.007 |
| C11 | 1.075 | -0.208 | 0.530 | -0.017 | 0.028 | 0.023 |
| H12 | -0.155 | 2.065 | -0.360 | -0.070 | 0.266 | -0.125 |
| H13 | -1.436 | 3.689 | -0.392 | 1.804 | -3.551 | 2.091 |
| H14 | -1.998 | -0.594 | 1.746 | -0.021 | 0.005 | -0.002 |
| H15 | -0.721 | 0.478 | 2.318 | 0.006 | -0.004 | 0.014 |
| H16 | -1.806 | -1.533 | -0.647 | -0.010 | 0.000 | 0.001 |
| H17 | -0.222 | -2.526 | -2.271 | 0.002 | 0.000 | -0.001 |
| H18 | 3.027 | -0.539 | -0.325 | -0.013 | 0.000 | -0.003 |
| H19 | 1.443 | 0.442 | 1.313 | -0.002 | -0.014 | -0.010 |

**C=C[C@H](C=O)S/C=C\c1ccncc1**

| atom | x (Å) | y (Å) | z (Å) | Fx (eV/Å) | Fy (eV/Å) | Fz (eV/Å) |
| --- | --- | --- | --- | --- | --- | --- |
| C1 | -4.485 | 0.465 | 1.464 | -0.006 | 0.001 | 0.008 |
| C2 | -3.372 | -0.263 | 1.419 | 0.008 | -0.015 | 0.008 |
| C3 | -2.605 | -0.509 | 0.160 | -0.004 | -0.003 | 0.004 |
| C4 | -2.368 | -1.983 | -0.069 | 0.013 | -0.018 | -0.026 |
| O5 | -2.510 | -2.521 | -1.139 | -0.006 | 0.028 | 0.039 |
| S6 | -0.956 | 0.257 | 0.357 | -0.008 | -0.007 | -0.005 |
| C7 | -0.282 | -0.122 | -1.211 | 0.010 | 0.006 | 0.013 |
| C8 | 1.005 | -0.028 | -1.580 | 0.028 | -0.017 | -0.029 |
| C9 | 2.158 | 0.377 | -0.779 | 0.010 | 0.054 | 0.088 |
| C10 | 2.084 | 1.187 | 0.356 | -0.027 | 0.010 | 0.004 |
| C11 | 3.249 | 1.486 | 1.053 | 0.021 | -0.006 | 0.000 |
| N12 | 4.462 | 1.048 | 0.711 | 0.011 | -0.006 | -0.014 |
| C13 | 4.531 | 0.286 | -0.387 | -0.068 | 0.075 | 0.093 |
| C14 | 3.431 | -0.063 | -1.153 | -0.445 | 2.162 | 3.056 |
| H15 | -5.016 | 0.615 | 2.392 | 0.000 | -0.003 | -0.002 |
| H16 | -4.890 | 0.928 | 0.575 | -0.001 | 0.003 | -0.003 |
| H17 | -2.976 | -0.717 | 2.322 | -0.006 | 0.011 | -0.011 |
| H18 | -3.104 | -0.079 | -0.707 | 0.005 | 0.006 | -0.001 |
| H19 | -2.012 | -2.538 | 0.817 | -0.005 | 0.001 | -0.010 |
| H20 | -1.006 | -0.479 | -1.932 | -0.010 | -0.007 | -0.007 |
| H21 | 1.229 | -0.335 | -2.595 | -0.007 | 0.001 | 0.009 |
| H22 | 1.150 | 1.616 | 0.688 | 0.011 | -0.007 | -0.001 |
| H23 | 3.204 | 2.116 | 1.933 | -0.003 | -0.012 | -0.017 |
| H24 | 5.518 | -0.060 | -0.664 | 0.020 | -0.006 | -0.006 |
| H25 | 3.548 | -0.632 | -1.960 | 0.460 | -2.252 | -3.189 |